Conformers, calculated (gas phase, atoms numbered as in the SMILES, hydrogens last, ±0.1 kcal/mol)

**Cc1ccc(/C=N/CO)cc1**

conformer: shape | ΔE (kcal/mol)
1: C4-C5-C6-N7 1°; C6-N7-C8-O9 -124°; N7-C8-O9-H20 -46° | 0.00
2: C4-C5-C6-N7 -180°; C6-N7-C8-O9 -126°; N7-C8-O9-H20 -48° | 0.05
3: C4-C5-C6-N7 179°; C6-N7-C8-O9 -1°; N7-C8-O9-H20 178° | 0.47
4: C4-C5-C6-N7 0°; C6-N7-C8-O9 179°; N7-C8-O9-H20 -179° | 4.33

**Cc1ccc(/C=N\CO)cc1**

1: C4-C5-C6-N7 -29°; C6-N7-C8-O9 -153°; N7-C8-O9-H20 -29° | 0.00
2: C4-C5-C6-N7 31°; C6-N7-C8-O9 152°; N7-C8-O9-H20 31° | 0.01
3: C4-C5-C6-N7 38°; C6-N7-C8-O9 -92°; N7-C8-O9-H20 -53° | 0.85
4: C4-C5-C6-N7 29°; C6-N7-C8-O9 158°; N7-C8-O9-H20 -175° | 3.76

**Cc1ccc(/C=N/COc2ccccc2)cc1**

1: C4-C5-C6-N7 180°; C6-N7-C8-O9 -4°; N7-C8-O9-C10 -82°; C8-O9-C10-C11 12° | 0.00
2: C4-C5-C6-N7 -1°; C6-N7-C8-O9 4°; N7-C8-O9-C10 81°; C8-O9-C10-C11 171° | 0.00
3: C4-C5-C6-N7 -179°; C6-N7-C8-O9 -4°; N7-C8-O9-C10 -81°; C8-O9-C10-C11 -170° | 0.04
4: C4-C5-C6-N7 1°; C6-N7-C8-O9 144°; N7-C8-O9-C10 -73°; C8-O9-C10-C11 -4° | 3.08
5: C4-C5-C6-N7 2°; C6-N7-C8-O9 148°; N7-C8-O9-C10 -74°; C8-O9-C10-C11 -180° | 3.10

**Cc1ccc(/C=N\COc2ccccc2)cc1**

1: C4-C5-C6-N7 -151°; C6-N7-C8-O9 152°; N7-C8-O9-C10 75°; C8-O9-C10-C11 -7° | 0.00
2: C4-C5-C6-N7 -34°; C6-N7-C8-O9 -149°; N7-C8-O9-C10 -75°; C8-O9-C10-C11 -171° | 0.02
3: C4-C5-C6-N7 -51°; C6-N7-C8-O9 -14°; N7-C8-O9-C10 -68°; C8-O9-C10-C11 177° | 0.03
4: C4-C5-C6-N7 132°; C6-N7-C8-O9 -14°; N7-C8-O9-C10 -69°; C8-O9-C10-C11 177° | 0.05
5: C4-C5-C6-N7 35°; C6-N7-C8-O9 155°; N7-C8-O9-C10 -74°; C8-O9-C10-C11 -179° | 0.06

**Cc1ccc(/C=N/C[SiH3])cc1**

1: C4-C5-C6-N7 180°; C6-N7-C8-Si9 109° | 0.00
2: C4-C5-C6-N7 0°; C6-N7-C8-Si9 -109° | 0.02

**Cc1ccc(/C=N\C[SiH3])cc1**

1: C4-C5-C6-N7 -137°; C6-N7-C8-Si9 -110° | 0.00
2: C4-C5-C6-N7 -126°; C6-N7-C8-Si9 108° | 0.89
3: C4-C5-C6-N7 123°; C6-N7-C8-Si9 -106° | 0.89
4: C4-C5-C6-N7 -62°; C6-N7-C8-Si9 -102° | 0.92
5: C4-C5-C6-N7 48°; C6-N7-C8-Si9 125° | 1.01